# Heats of reaction (calculated, isolated molecules, 298.15 K, from a machine-learned potential, ±0.4 kcal/mol)

{"reaction": "[SiH3]C=CCCl + hydrogen bromide, Br → [SiH3]CC(Br)CCl", "type": "addition of hydrogen bromide to the C=C bond", "reaction_enthalpy_kcal_per_mol": -17.7}
{"reaction": "[SiH3]C=CCCl + bromine, BrBr → [SiH3]C(Br)C(Br)CCl", "type": "addition of bromine to the C=C bond", "reaction_enthalpy_kcal_per_mol": -27.3}
{"reaction": "[SiH3]C=CCCl + water, O → OC([SiH3])CCCl", "type": "addition of water to the C=C bond", "reaction_enthalpy_kcal_per_mol": -5.5}
{"reaction": "[SiH3]C=CCCl + methane, C → CC=C[SiH3] + chloromethane, CCl", "type": "exchange of groups with methane", "reaction_enthalpy_kcal_per_mol": 2.7}